# Bond dissociation enthalpies (computed, isolated molecules, 298.15 K, some bonds left out, machine-learned potential, ±2 kJ/mol)

## C=CCCCCOO

{"bond": "C-H", "radicals_formed": "[CH]=CCCCCOO + hydrogen atom, [H]", "bond_dissociation_enthalpy_kj_per_mol": 464.9}
{"bond": "C-H", "radicals_formed": "C=[C]CCCCOO + hydrogen atom, [H]", "bond_dissociation_enthalpy_kj_per_mol": 450.1}
{"bond": "C-C", "radicals_formed": "vinyl radical, [CH]=C + [CH2]CCCOO", "bond_dissociation_enthalpy_kj_per_mol": 419.3}
{"bond": "C-H", "radicals_formed": "C=CCC[CH]COO + hydrogen atom, [H]", "bond_dissociation_enthalpy_kj_per_mol": 416.8}
{"bond": "C-H", "radicals_formed": "C=CC[CH]CCOO + hydrogen atom, [H]", "bond_dissociation_enthalpy_kj_per_mol": 415.6}
{"bond": "C-C", "radicals_formed": "[CH2]CC=C + [CH2]COO", "bond_dissociation_enthalpy_kj_per_mol": 375.7}
{"bond": "C-H", "radicals_formed": "C=C[CH]CCCOO + hydrogen atom, [H]", "bond_dissociation_enthalpy_kj_per_mol": 356.5}
{"bond": "O-H", "radicals_formed": "C=CCCCCO[O] + hydrogen atom, [H]", "bond_dissociation_enthalpy_kj_per_mol": 354.4}
{"bond": "C-C", "radicals_formed": "allyl radical, [CH2]C=C + [CH2]CCOO", "bond_dissociation_enthalpy_kj_per_mol": 310.3}
{"bond": "C-O", "radicals_formed": "[CH2]CCCC=C + [O]O", "bond_dissociation_enthalpy_kj_per_mol": 292.7}
{"bond": "O-O", "radicals_formed": "C=CCCCC[O] + hydroxyl radical, [OH]", "bond_dissociation_enthalpy_kj_per_mol": 182.0}

## CC(=O)CN(C)C(=O)CC(C)(C)C

{"bond": "C-H", "radicals_formed": "[CH2]C(C)(C)CC(=O)N(C)CC(C)=O + hydrogen atom, [H]", "bond_dissociation_enthalpy_kj_per_mol": 427.0}
{"bond": "C-H", "radicals_formed": "[CH2]C(=O)CN(C)C(=O)CC(C)(C)C + hydrogen atom, [H]", "bond_dissociation_enthalpy_kj_per_mol": 405.2}
{"bond": "C-H", "radicals_formed": "CC(=O)CN(C)C(=O)[CH]C(C)(C)C + hydrogen atom, [H]", "bond_dissociation_enthalpy_kj_per_mol": 399.5}
{"bond": "C-H", "radicals_formed": "[CH2]N(CC(C)=O)C(=O)CC(C)(C)C + hydrogen atom, [H]", "bond_dissociation_enthalpy_kj_per_mol": 390.4}
{"bond": "C-N", "radicals_formed": "C[N]CC(C)=O + CC(C)(C)C[C]=O", "bond_dissociation_enthalpy_kj_per_mol": 379.8}
{"bond": "C-N", "radicals_formed": "CC(=O)C[N]C(=O)CC(C)(C)C + methyl radical, [CH3]", "bond_dissociation_enthalpy_kj_per_mol": 374.6}
{"bond": "C-C", "radicals_formed": "CC(=O)CN(C)[C]=O + [CH2]C(C)(C)C", "bond_dissociation_enthalpy_kj_per_mol": 363.7}
{"bond": "C-C", "radicals_formed": "C[C](C)CC(=O)N(C)CC(C)=O + methyl radical, [CH3]", "bond_dissociation_enthalpy_kj_per_mol": 362.7}
{"bond": "C-C", "radicals_formed": "methyl radical, [CH3] + CN(C[C]=O)C(=O)CC(C)(C)C", "bond_dissociation_enthalpy_kj_per_mol": 358.3}
{"bond": "C-H", "radicals_formed": "CC(=O)[CH]N(C)C(=O)CC(C)(C)C + hydrogen atom, [H]", "bond_dissociation_enthalpy_kj_per_mol": 356.5}
{"bond": "C-N", "radicals_formed": "[CH2]C(C)=O + C[N]C(=O)CC(C)(C)C", "bond_dissociation_enthalpy_kj_per_mol": 353.1}
{"bond": "C-C", "radicals_formed": "[CH2]C(=O)N(C)CC(C)=O + tert-butyl radical, C[C](C)C", "bond_dissociation_enthalpy_kj_per_mol": 348.9}
{"bond": "C-C", "radicals_formed": "acetyl radical, C[C]=O + [CH2]N(C)C(=O)CC(C)(C)C", "bond_dissociation_enthalpy_kj_per_mol": 318.1}

## COC(=O)CCCCCC1CC1

{"bond": "C-H", "radicals_formed": "COC(=O)CCCCCC1[CH]C1 + hydrogen atom, [H]", "bond_dissociation_enthalpy_kj_per_mol": 454.6}
{"bond": "C-H", "radicals_formed": "COC(=O)CCCCC[C]1CC1 + hydrogen atom, [H]", "bond_dissociation_enthalpy_kj_per_mol": 443.5}
{"bond": "C-O", "radicals_formed": "methoxy radical, C[O] + O=[C]CCCCCC1CC1", "bond_dissociation_enthalpy_kj_per_mol": 419.7}
{"bond": "C-H", "radicals_formed": "COC(=O)C[CH]CCCC1CC1 + hydrogen atom, [H]", "bond_dissociation_enthalpy_kj_per_mol": 418.3}
{"bond": "C-H", "radicals_formed": "[CH2]OC(=O)CCCCCC1CC1 + hydrogen atom, [H]", "bond_dissociation_enthalpy_kj_per_mol": 416.3}
{"bond": "C-H", "radicals_formed": "COC(=O)CCC[CH]CC1CC1 + hydrogen atom, [H]", "bond_dissociation_enthalpy_kj_per_mol": 414.7}
{"bond": "C-H", "radicals_formed": "COC(=O)CC[CH]CCC1CC1 + hydrogen atom, [H]", "bond_dissociation_enthalpy_kj_per_mol": 414.7}
{"bond": "C-C", "radicals_formed": "[CH2]CCCCC(=O)OC + [CH]1CC1", "bond_dissociation_enthalpy_kj_per_mol": 411.4}
{"bond": "C-H", "radicals_formed": "COC(=O)CCCC[CH]C1CC1 + hydrogen atom, [H]", "bond_dissociation_enthalpy_kj_per_mol": 406.6}
{"bond": "C-H", "radicals_formed": "COC(=O)[CH]CCCCC1CC1 + hydrogen atom, [H]", "bond_dissociation_enthalpy_kj_per_mol": 395.0}
{"bond": "C-C", "radicals_formed": "CO[C]=O + [CH2]CCCCC1CC1", "bond_dissociation_enthalpy_kj_per_mol": 393.5}
{"bond": "C-C", "radicals_formed": "[CH2]CCC(=O)OC + [CH2]CC1CC1", "bond_dissociation_enthalpy_kj_per_mol": 374.1}
{"bond": "C-C", "radicals_formed": "[CH2]CC(=O)OC + [CH2]CCC1CC1", "bond_dissociation_enthalpy_kj_per_mol": 373.7}
{"bond": "C-O", "radicals_formed": "methyl radical, [CH3] + [O]C(=O)CCCCCC1CC1", "bond_dissociation_enthalpy_kj_per_mol": 367.2}
{"bond": "C-C", "radicals_formed": "[CH2]CCCC(=O)OC + [CH2]C1CC1", "bond_dissociation_enthalpy_kj_per_mol": 361.0}
{"bond": "C-C", "radicals_formed": "[CH2]C(=O)OC + [CH2]CCCC1CC1", "bond_dissociation_enthalpy_kj_per_mol": 360.2}

## C=C=CS

{"bond": "C-H", "radicals_formed": "C=C=[C]S + hydrogen atom, [H]", "bond_dissociation_enthalpy_kj_per_mol": 367.0}
{"bond": "C-H", "radicals_formed": "[CH]=C=CS + hydrogen atom, [H]", "bond_dissociation_enthalpy_kj_per_mol": 359.7}
{"bond": "S-H", "radicals_formed": "C=C=C[S] + hydrogen atom, [H]", "bond_dissociation_enthalpy_kj_per_mol": 333.8}
{"bond": "C-S", "radicals_formed": "[CH]=C=C + sulfanyl radical, [SH]", "bond_dissociation_enthalpy_kj_per_mol": 267.5}

## C=CCCC(CN)CC(=O)OC

{"bond": "C-H", "radicals_formed": "[CH]=CCCC(CN)CC(=O)OC + hydrogen atom, [H]", "bond_dissociation_enthalpy_kj_per_mol": 464.4}
{"bond": "C-H", "radicals_formed": "C=[C]CCC(CN)CC(=O)OC + hydrogen atom, [H]", "bond_dissociation_enthalpy_kj_per_mol": 449.1}
{"bond": "C-O", "radicals_formed": "C=CCCC(CN)C[C]=O + methoxy radical, C[O]", "bond_dissociation_enthalpy_kj_per_mol": 419.5}
{"bond": "C-C", "radicals_formed": "vinyl radical, [CH]=C + [CH2]CC(CN)CC(=O)OC", "bond_dissociation_enthalpy_kj_per_mol": 417.9}
{"bond": "N-H", "radicals_formed": "C=CCCC(C[NH])CC(=O)OC + hydrogen atom, [H]", "bond_dissociation_enthalpy_kj_per_mol": 415.8}
{"bond": "C-H", "radicals_formed": "[CH2]OC(=O)CC(CN)CCC=C + hydrogen atom, [H]", "bond_dissociation_enthalpy_kj_per_mol": 415.5}
{"bond": "C-H", "radicals_formed": "C=CC[CH]C(CN)CC(=O)OC + hydrogen atom, [H]", "bond_dissociation_enthalpy_kj_per_mol": 411.9}
{"bond": "C-H", "radicals_formed": "C=CCC[C](CN)CC(=O)OC + hydrogen atom, [H]", "bond_dissociation_enthalpy_kj_per_mol": 406.3}
{"bond": "C-C", "radicals_formed": "[CH2]C(CN)CCC=C + CO[C]=O", "bond_dissociation_enthalpy_kj_per_mol": 394.5}
{"bond": "C-H", "radicals_formed": "C=CCCC([CH]C(=O)OC)CN + hydrogen atom, [H]", "bond_dissociation_enthalpy_kj_per_mol": 392.2}
{"bond": "C-H", "radicals_formed": "C=CCCC([CH]N)CC(=O)OC + hydrogen atom, [H]", "bond_dissociation_enthalpy_kj_per_mol": 383.1}
{"bond": "C-C", "radicals_formed": "[CH2]CC=C + COC(=O)C[CH]CN", "bond_dissociation_enthalpy_kj_per_mol": 370.7}
{"bond": "C-O", "radicals_formed": "C=CCCC(CN)CC([O])=O + methyl radical, [CH3]", "bond_dissociation_enthalpy_kj_per_mol": 365.0}
{"bond": "C-N", "radicals_formed": "[CH2]C(CCC=C)CC(=O)OC + amino radical, [NH2]", "bond_dissociation_enthalpy_kj_per_mol": 359.1}
{"bond": "C-C", "radicals_formed": "C=CCC[CH]CN + [CH2]C(=O)OC", "bond_dissociation_enthalpy_kj_per_mol": 356.8}
{"bond": "C-H", "radicals_formed": "C=C[CH]CC(CN)CC(=O)OC + hydrogen atom, [H]", "bond_dissociation_enthalpy_kj_per_mol": 354.7}
{"bond": "C-C", "radicals_formed": "C=CCC[CH]CC(=O)OC + [CH2]N", "bond_dissociation_enthalpy_kj_per_mol": 341.8}
{"bond": "C-C", "radicals_formed": "allyl radical, [CH2]C=C + [CH2]C(CN)CC(=O)OC", "bond_dissociation_enthalpy_kj_per_mol": 311.6}

## OCCO[SiH3]

{"bond": "O-Si", "radicals_formed": "[O]CCO + [SiH3]", "bond_dissociation_enthalpy_kj_per_mol": 471.5}
{"bond": "O-H", "radicals_formed": "[O]CCO[SiH3] + hydrogen atom, [H]", "bond_dissociation_enthalpy_kj_per_mol": 446.5}
{"bond": "C-O", "radicals_formed": "[CH2]CO + [O][SiH3]", "bond_dissociation_enthalpy_kj_per_mol": 410.1}
{"bond": "C-O", "radicals_formed": "hydroxyl radical, [OH] + [CH2]CO[SiH3]", "bond_dissociation_enthalpy_kj_per_mol": 403.1}
{"bond": "C-H", "radicals_formed": "OC[CH]O[SiH3] + hydrogen atom, [H]", "bond_dissociation_enthalpy_kj_per_mol": 402.6}
{"bond": "C-H", "radicals_formed": "O[CH]CO[SiH3] + hydrogen atom, [H]", "bond_dissociation_enthalpy_kj_per_mol": 399.6}
{"bond": "Si-H", "radicals_formed": "OCCO[SiH2] + hydrogen atom, [H]", "bond_dissociation_enthalpy_kj_per_mol": 388.7}
{"bond": "C-C", "radicals_formed": "[CH2]O + [CH2]O[SiH3]", "bond_dissociation_enthalpy_kj_per_mol": 359.7}

## C=CCC=CN(C)CC(=C)C

{"bond": "C-H", "radicals_formed": "[CH]=C(C)CN(C)C=CCC=C + hydrogen atom, [H]", "bond_dissociation_enthalpy_kj_per_mol": 468.0}
{"bond": "C-H", "radicals_formed": "[CH]=CCC=CN(C)CC(=C)C + hydrogen atom, [H]", "bond_dissociation_enthalpy_kj_per_mol": 465.9}
{"bond": "C-H", "radicals_formed": "C=CC[C]=CN(C)CC(=C)C + hydrogen atom, [H]", "bond_dissociation_enthalpy_kj_per_mol": 460.9}
{"bond": "C-H", "radicals_formed": "C=[C]CC=CN(C)CC(=C)C + hydrogen atom, [H]", "bond_dissociation_enthalpy_kj_per_mol": 450.0}
{"bond": "C-H", "radicals_formed": "C=CCC=[C]N(C)CC(=C)C + hydrogen atom, [H]", "bond_dissociation_enthalpy_kj_per_mol": 444.3}
{"bond": "C-C", "radicals_formed": "C=[C]CN(C)C=CCC=C + methyl radical, [CH3]", "bond_dissociation_enthalpy_kj_per_mol": 421.7}
{"bond": "C-N", "radicals_formed": "[CH]=CCC=C + C=C(C)C[N]C", "bond_dissociation_enthalpy_kj_per_mol": 401.5}
{"bond": "C-H", "radicals_formed": "[CH2]N(C=CCC=C)CC(=C)C + hydrogen atom, [H]", "bond_dissociation_enthalpy_kj_per_mol": 381.0}
{"bond": "C-C", "radicals_formed": "[CH2]N(C)C=CCC=C + C=[C]C", "bond_dissociation_enthalpy_kj_per_mol": 374.1}
{"bond": "C-H", "radicals_formed": "[CH2]C(=C)CN(C)C=CCC=C + hydrogen atom, [H]", "bond_dissociation_enthalpy_kj_per_mol": 372.9}
{"bond": "C-C", "radicals_formed": "allyl radical, [CH2]C=C + [CH]=CN(C)CC(=C)C", "bond_dissociation_enthalpy_kj_per_mol": 368.6}
{"bond": "C-C", "radicals_formed": "vinyl radical, [CH]=C + [CH2]C=CN(C)CC(=C)C", "bond_dissociation_enthalpy_kj_per_mol": 350.3}
{"bond": "C-H", "radicals_formed": "C=CCC=CN(C)[CH]C(=C)C + hydrogen atom, [H]", "bond_dissociation_enthalpy_kj_per_mol": 345.0}
{"bond": "C-H", "radicals_formed": "C=C[CH]C=CN(C)CC(=C)C + hydrogen atom, [H]", "bond_dissociation_enthalpy_kj_per_mol": 310.4}
{"bond": "C-N", "radicals_formed": "C=CCC=C[N]CC(=C)C + methyl radical, [CH3]", "bond_dissociation_enthalpy_kj_per_mol": 284.5}
{"bond": "C-N", "radicals_formed": "C=CCC=C[N]C + [CH2]C(=C)C", "bond_dissociation_enthalpy_kj_per_mol": 232.6}

## CSCC(=O)CC(C)=O

{"bond": "C-H", "radicals_formed": "[CH2]C(=O)CC(=O)CSC + hydrogen atom, [H]", "bond_dissociation_enthalpy_kj_per_mol": 404.4}
{"bond": "C-H", "radicals_formed": "[CH2]SCC(=O)CC(C)=O + hydrogen atom, [H]", "bond_dissociation_enthalpy_kj_per_mol": 395.7}
{"bond": "C-H", "radicals_formed": "CSCC(=O)[CH]C(C)=O + hydrogen atom, [H]", "bond_dissociation_enthalpy_kj_per_mol": 383.1}
{"bond": "C-C", "radicals_formed": "CSCC(=O)C[C]=O + methyl radical, [CH3]", "bond_dissociation_enthalpy_kj_per_mol": 356.7}
{"bond": "C-H", "radicals_formed": "CS[CH]C(=O)CC(C)=O + hydrogen atom, [H]", "bond_dissociation_enthalpy_kj_per_mol": 351.7}
{"bond": "C-C", "radicals_formed": "CSC[C]=O + [CH2]C(C)=O", "bond_dissociation_enthalpy_kj_per_mol": 328.0}
{"bond": "C-C", "radicals_formed": "[CH2]SC + CC(=O)C[C]=O", "bond_dissociation_enthalpy_kj_per_mol": 324.6}
{"bond": "C-C", "radicals_formed": "[CH2]C(=O)CSC + acetyl radical, C[C]=O", "bond_dissociation_enthalpy_kj_per_mol": 322.2}
{"bond": "C-S", "radicals_formed": "methyl radical, [CH3] + CC(=O)CC(=O)C[S]", "bond_dissociation_enthalpy_kj_per_mol": 313.2}
{"bond": "C-S", "radicals_formed": "C[S] + [CH2]C(=O)CC(C)=O", "bond_dissociation_enthalpy_kj_per_mol": 283.6}